Calculated tautomeric equilibria (gas phase, 298.15 K, ±0.6 kcal/mol):

| tautomer A | tautomer B | ΔH (A to B) (kcal/mol) | ΔG (A to B) (kcal/mol) | B at equilibrium (%) |
| --- | --- | --- | --- | --- |
| C[Si](C)(C)C(O)CC(O)=Cc1ccc(N)cc1 | C[Si](C)(C)C(O)CC(=O)Cc1ccc(N)cc1 | -7.8 | -8.5 | >99 |
| C[Si](C)(C)C(O)C=C(O)Cc1ccc(N)cc1 | C[Si](C)(C)C(O)CC(=O)Cc1ccc(N)cc1 | -9.3 | -9.4 | >99 |
| C[Si](C)(C)CC(O)=CC(=O)CO | C[Si](C)(C)CC(=O)CC(O)C=O | 3.7 | 3.7 | <1 |
| C[Si](C)(C)C=C(O)C=C(O)CO | C[Si](C)(C)CC(=O)CC(O)C=O | -16.8 | -16.4 | >99 |
| C[Si](C)(C)CC(O)=CC(O)=CO | C[Si](C)(C)CC(=O)CC(O)C=O | -14.5 | -13.9 | >99 |
| C[Si](C)(C)C=C(O)CC(O)C=O | C[Si](C)(C)CC(=O)CC(O)C=O | -12.3 | -12.3 | >99 |
| C[Si](C)(C)C=C(O)CC(O)Cc1ccccc1 | C[Si](C)(C)CC(=O)CC(O)Cc1ccccc1 | -11.4 | -11.3 | >99 |
| C[Si](C)(C)CC(O)=CC(O)Cc1ccccc1 | C[Si](C)(C)CC(=O)CC(O)Cc1ccccc1 | -12.9 | -13.0 | >99 |